Conformers, calculated (isolated molecules, atoms numbered as in the SMILES, hydrogens last, ±0.004 eV)

**CN[C@H]1CC[C@@](Cl)(C(C)(C)C)C1**

{"conformer": "1", "shape": "C1-N2-C3-C4 175°; C5-C6-C8-C9 61°", "relative_energy_ev": 0.000}
{"conformer": "2", "shape": "C1-N2-C3-C4 77°; C5-C6-C8-C9 -177°", "relative_energy_ev": 0.008}
{"conformer": "3", "shape": "C1-N2-C3-C4 179°; C5-C6-C8-C9 65°", "relative_energy_ev": 0.045}
{"conformer": "4", "shape": "C1-N2-C3-C4 -49°; C5-C6-C8-C9 179°", "relative_energy_ev": 0.080}

**CN[C@H]1CC[C@H](Cl)[C@@H]1COC**

{"conformer": "1", "shape": "C1-N2-C3-C4 77°; C6-C8-C9-O10 174°; C8-C9-O10-C11 178°", "relative_energy_ev": 0.000}
{"conformer": "2", "shape": "C1-N2-C3-C4 78°; C6-C8-C9-O10 63°; C8-C9-O10-C11 -176°", "relative_energy_ev": 0.041}
{"conformer": "3", "shape": "C1-N2-C3-C4 71°; C6-C8-C9-O10 175°; C8-C9-O10-C11 -78°; hydrogen bond N2-H···O10 2.29 Å", "relative_energy_ev": 0.069}
{"conformer": "4", "shape": "C1-N2-C3-C4 79°; C6-C8-C9-O10 -174°; C8-C9-O10-C11 -177°", "relative_energy_ev": 0.111}
{"conformer": "5", "shape": "C1-N2-C3-C4 -76°; C6-C8-C9-O10 61°; C8-C9-O10-C11 -176°", "relative_energy_ev": 0.114}

**CN[C@H]1CC[C@@H](Cl)[C@@H]1COC**

{"conformer": "1", "shape": "C1-N2-C3-C4 77°; C6-C8-C9-O10 -179°; C8-C9-O10-C11 -178°", "relative_energy_ev": 0.000}
{"conformer": "2", "shape": "C1-N2-C3-C4 65°; C6-C8-C9-O10 -55°; C8-C9-O10-C11 -179°", "relative_energy_ev": 0.022}
{"conformer": "3", "shape": "C1-N2-C3-C4 68°; C6-C8-C9-O10 -178°; C8-C9-O10-C11 -76°; hydrogen bond N2-H···O10 2.24 Å", "relative_energy_ev": 0.048}
{"conformer": "4", "shape": "C1-N2-C3-C4 178°; C6-C8-C9-O10 -56°; C8-C9-O10-C11 180°", "relative_energy_ev": 0.050}
{"conformer": "5", "shape": "C1-N2-C3-C4 174°; C6-C8-C9-O10 62°; C8-C9-O10-C11 -180°", "relative_energy_ev": 0.052}

**CN[C@@H]1CC[C@H](Cl)CC1**

{"conformer": "1", "shape": "C1-N2-C3-C4 -166°; N2 on C3 equatorial; Cl7 on C6 axial", "relative_energy_ev": 0.000}
{"conformer": "2", "shape": "C1-N2-C3-C4 63°; N2 on C3 equatorial; Cl7 on C6 axial", "relative_energy_ev": 0.068}
{"conformer": "3", "shape": "C1-N2-C3-C4 -158°", "relative_energy_ev": 0.225}
{"conformer": "4", "shape": "C1-N2-C3-C4 -175°", "relative_energy_ev": 0.231}
{"conformer": "5", "shape": "C1-N2-C3-C4 -173°", "relative_energy_ev": 0.257}

**CN[C@@H]1CC[C@](F)(C(F)(F)F)CC1**

{"conformer": "1", "shape": "C1-N2-C3-C4 -167°; C5-C6-C8-F9 176°; N2 on C3 equatorial; F7 on C6 equatorial; C8 on C6 axial", "relative_energy_ev": 0.000}
{"conformer": "2", "shape": "C1-N2-C3-C4 65°; C5-C6-C8-F9 56°; N2 on C3 equatorial; F7 on C6 equatorial; C8 on C6 axial", "relative_energy_ev": 0.075}
{"conformer": "3", "shape": "C1-N2-C3-C4 -64°; C5-C6-C8-F9 -58°", "relative_energy_ev": 0.103}
{"conformer": "4", "shape": "C1-N2-C3-C4 -78°; C5-C6-C8-F9 -66°", "relative_energy_ev": 0.129}
{"conformer": "5", "shape": "C1-N2-C3-C4 -168°; C5-C6-C8-F9 -178°", "relative_energy_ev": 0.150}

**CN[C@H]1CC[C@](F)(OC)NC1**

{"conformer": "1", "shape": "C1-N2-C3-C4 166°; C5-C6-O8-C9 56°; N2 on C3 equatorial; F7 on C6 axial; O8 on C6 equatorial", "relative_energy_ev": 0.000}
{"conformer": "2", "shape": "C1-N2-C3-C4 176°; C5-C6-O8-C9 56°; N2 on C3 equatorial; F7 on C6 axial; O8 on C6 equatorial", "relative_energy_ev": 0.009}
{"conformer": "3", "shape": "C1-N2-C3-C4 164°; C5-C6-O8-C9 -179°; N2 on C3 equatorial; F7 on C6 axial; O8 on C6 equatorial", "relative_energy_ev": 0.024}
{"conformer": "4", "shape": "C1-N2-C3-C4 66°; C5-C6-O8-C9 -177°; N2 on C3 equatorial; F7 on C6 axial; O8 on C6 equatorial", "relative_energy_ev": 0.038}
{"conformer": "5", "shape": "C1-N2-C3-C4 166°; C5-C6-O8-C9 -60°; N2 on C3 equatorial; F7 on C6 axial; O8 on C6 equatorial", "relative_energy_ev": 0.073}